# Computed effects of one substituent (gas phase, 298.15 K, ±0.019 eV)

## Bond dissociation enthalpy

substituent,molecule,product,bond dissociation enthalpy (eV)
carboxy,CC(C)(C=O)CC(=O)O,[CH2]C(C)(C=O)CC(=O)O + [H],4.401
hydroxy,CC(C)(C=O)CO,[CH2]C(C)(C=O)CO + [H],4.403
acetoxy,CC(=O)OCC(C)(C)C=O,[CH2]C(C)(C=O)COC(C)=O + [H],4.409
methylsulfonyl,CC(C)(C=O)CS(C)(=O)=O,[CH2]C(C)(C=O)CS(C)(=O)=O + [H],4.409
acetamido,CC(=O)NCC(C)(C)C=O,[CH2]C(C)(C=O)CNC(C)=O + [H],4.413
chloro,CC(C)(C=O)CCl,[CH2]C(C)(C=O)CCl + [H],4.424
acetyl,CC(=O)CC(C)(C)C=O,[CH2]C(C)(C=O)CC(C)=O + [H],4.430
cyano,CC(C)(C=O)CC#N,[CH2]C(C)(C=O)CC#N + [H],4.435

substituent,molecule,product,bond dissociation enthalpy (eV)
methylthio,CSC(O)CCl,CSC([O])CCl + [H],4.477
H,OCCCl,[O]CCCl + [H],4.627
methoxymethyl,COCC(O)CCl,COCC([O])CCl + [H],4.641
aminomethyl,NCC(O)CCl,NCC([O])CCl + [H],4.660
bromo,OC(Br)CCl,[O]C(Br)CCl + [H],4.664
methyl,CC(O)CCl,CC([O])CCl + [H],4.684
hydroxymethyl,OCC(O)CCl,[O]C(CO)CCl + [H],4.699
4-nitrophenyl,O=[N+]([O-])c1ccc(C(O)CCl)cc1,[O]C(CCl)c1ccc([N+](=O)[O-])cc1 + [H],4.765

## Condensation of the acid with methylamine with CN

substituent,molecule,product,reaction enthalpy (eV)
cyano,N#CN(C(=O)O)C1CO1,CNC(=O)N(C#N)C1CO1 + O,-0.437
methoxy,CON(C(=O)O)C1CO1,CNC(=O)N(OC)C1CO1 + O,-0.408
acetoxy,CC(=O)ON(C(=O)O)C1CO1,CNC(=O)N(OC(C)=O)C1CO1 + O,-0.383
4-cyanophenyl,N#Cc1ccc(N(C(=O)O)C2CO2)cc1,CNC(=O)N(c1ccc(C#N)cc1)C1CO1 + O,-0.348
2-thienyl,O=C(O)N(c1cccs1)C1CO1,CNC(=O)N(c1cccs1)C1CO1 + O,-0.286
4-fluorophenyl,O=C(O)N(c1ccc(F)cc1)C1CO1,CNC(=O)N(c1ccc(F)cc1)C1CO1 + O,-0.237
H,O=C(O)NC1CO1,CNC(=O)NC1CO1 + O,-0.201